Distorted molecules: calculated positions (Å), relaxed positions (Å), forces (eV/Å, ±0.009) and work on the way back, half of force times distance (eV); atoms in the order of the SMILES, hydrogens last

**C#C[C@@H]1CN1**

atom	x (Å)	y (Å)	z (Å)	x0 (Å)	y0 (Å)	z0 (Å)	Fx (eV/Å)	Fy (eV/Å)	Fz (eV/Å)	work (eV)
C1	-0.276	2.309	0.088	-0.268	2.292	0.089	-0.212	-0.437	0.022	0.003
C2	-0.315	1.103	-0.188	-0.367	1.112	-0.139	-0.540	1.652	0.259	0.028
C3	-0.473	-0.343	-0.462	-0.469	-0.295	-0.426	0.808	0.545	1.424	0.040
C4	0.151	-1.254	0.656	0.107	-1.270	0.534	-2.299	-2.124	-2.807	0.239
N5	0.742	-1.089	-0.801	0.755	-1.049	-0.762	1.229	0.749	2.593	0.074
H6	-0.308	3.405	0.382	-0.188	3.332	0.287	0.195	-2.285	-0.664	0.127
H7	-1.373	-0.648	-1.038	-1.331	-0.589	-1.007	0.751	0.232	0.729	0.034
H8	0.637	-0.816	1.560	0.574	-0.865	1.420	-0.480	-0.437	-1.178	0.108
H9	-0.414	-2.327	0.676	-0.365	-2.235	0.643	1.670	2.828	0.542	0.162
H10	1.562	-0.459	-0.570	1.551	-0.433	-0.637	-1.125	-0.726	-0.920	0.028

Sum of the work: 0.842 eV. Energy above the relaxed shape: 0.889 eV

**C=C[C@@H](C#CC)OC(C)=N**

atom	x (Å)	y (Å)	z (Å)	x0 (Å)	y0 (Å)	z0 (Å)	Fx (eV/Å)	Fy (eV/Å)	Fz (eV/Å)	work (eV)
C1	-1.648	1.872	-1.043	-1.646	1.864	-1.119	1.844	-4.428	-0.607	0.043
C2	-1.247	0.524	-1.163	-1.294	0.582	-1.133	-0.720	6.400	1.331	0.222
C3	0.014	0.053	-0.658	0.017	0.049	-0.628	0.265	-0.692	2.082	0.033
C4	0.866	1.029	-0.033	0.888	1.059	-0.036	3.843	4.799	1.770	0.112
C5	1.649	1.954	0.363	1.606	1.903	0.437	-3.502	-4.100	-0.700	0.154
C6	2.491	2.930	1.091	2.481	2.915	1.020	1.401	-4.177	-2.779	0.123
O7	-0.234	-0.949	0.393	-0.233	-0.944	0.397	-0.401	-0.312	-0.383	-0.002
C8	-0.564	-2.192	-0.085	-0.513	-2.189	-0.032	1.094	1.145	5.322	0.171
C9	-0.710	-3.142	1.075	-0.732	-3.096	1.138	-1.416	3.396	1.839	0.152
N10	-0.551	-2.446	-1.260	-0.568	-2.469	-1.271	-0.269	-0.332	-4.924	0.033
H11	-2.562	2.131	-1.453	-2.603	2.178	-1.509	-1.720	0.578	-0.544	0.064
H12	-0.995	2.631	-0.711	-0.986	2.623	-0.722	0.590	0.515	0.443	-0.002
H13	-1.915	-0.159	-1.496	-1.950	-0.175	-1.540	-1.775	-2.018	-1.159	0.073
H14	0.538	-0.440	-1.402	0.531	-0.456	-1.447	1.105	-1.039	-1.601	0.040
H15	2.740	2.648	2.057	2.747	2.643	2.039	0.341	-0.767	1.700	-0.012
H16	2.049	3.800	1.081	1.987	3.884	1.045	-2.282	4.669	0.104	0.265
H17	3.375	2.993	0.477	3.397	3.013	0.442	0.640	0.307	0.168	0.007
H18	0.165	-3.004	1.711	0.152	-3.095	1.773	0.029	-0.297	-0.097	0.010
H19	-0.852	-4.129	0.780	-0.941	-4.108	0.806	-0.331	-1.593	-0.413	-0.007
H20	-1.586	-2.719	1.727	-1.566	-2.729	1.732	1.396	-1.134	-1.155	0.017
H21	-0.789	-3.398	-1.406	-0.774	-3.453	-1.393	-0.130	-0.917	-0.400	0.022

Sum of the work: 1.517 eV. Energy above the relaxed shape: 1.489 eV